**Conformers of CC(=O)O[C@@H](CC(C)C)B(O)O (computed, gas phase, atoms numbered as in the SMILES, hydrogens last, ±0.004 eV)**

| conformer | shape | energy above the lowest (eV) |
| --- | --- | --- |
| 1 | C1-C2-O4-C5 -172°; C2-O4-C5-C6 159°; O4-C5-C6-C7 -61°; C5-C6-C7-C8 174°; O4-C5-B10-O11 59°; hydrogen bond O11-H···O3 1.89 Å | 0.000 |
| 2 | C1-C2-O4-C5 -173°; C2-O4-C5-C6 156°; O4-C5-C6-C7 -151°; C5-C6-C7-C8 178°; O4-C5-B10-O11 71°; hydrogen bond O11-H···O3 1.92 Å | 0.074 |
| 3 | C1-C2-O4-C5 179°; C2-O4-C5-C6 -75°; O4-C5-C6-C7 -48°; C5-C6-C7-C8 -180°; O4-C5-B10-O11 43° | 0.202 |
| 4 | C1-C2-O4-C5 180°; C2-O4-C5-C6 -168°; O4-C5-C6-C7 -77°; C5-C6-C7-C8 -174°; O4-C5-B10-O11 -46° | 0.230 |
| 5 | C1-C2-O4-C5 179°; C2-O4-C5-C6 -168°; O4-C5-C6-C7 -74°; C5-C6-C7-C8 63°; O4-C5-B10-O11 -46° | 0.259 |